Enthalpies of homolysis, computed (gas phase, 298.15 K, some bonds left out, ±0.03 eV):

NCNc1nc(F)no1

bond: radicals formed; enthalpy of homolysis (eV)
C-F: NCNc1n[c]no1 + fluorine atom, [F]; 5.649
C-N: [NH]CN + Fc1n[c]on1; 5.130
N-H: [NH]CNc1nc(F)no1 + hydrogen atom, [H]; 4.460
N-H: NC[N]c1nc(F)no1 + hydrogen atom, [H]; 4.234
C-H: N[CH]Nc1nc(F)no1 + hydrogen atom, [H]; 4.091
C-N: amino radical, [NH2] + [CH2]Nc1nc(F)no1; 3.658
C-N: [CH2]N + [NH]c1nc(F)no1; 3.418

NCOB(OCC(O)C1CCCOCC1)c1cnno1

B-O: NC[O] + OC(CO[B]c1cnno1)C1CCCOCC1; 6.041
B-O: NCO[B]c1cnno1 + [O]CC(O)C1CCCOCC1; 5.974
C-H: NCOB(OCC(O)C1CCCOCC1)c1[c]nno1 + hydrogen atom, [H]; 5.297
O-H: NCOB(OCC([O])C1CCCOCC1)c1cnno1 + hydrogen atom, [H]; 4.626
N-H: [NH]COB(OCC(O)C1CCCOCC1)c1cnno1 + hydrogen atom, [H]; 4.541
C-H: NCOB(OCC(O)C1[CH]COCCC1)c1cnno1 + hydrogen atom, [H]; 4.306
C-H: NCOB(O[CH]C(O)C1CCCOCC1)c1cnno1 + hydrogen atom, [H]; 4.272
C-H: NCOB(OCC(O)C1[CH]CCOCC1)c1cnno1 + hydrogen atom, [H]; 4.229
C-H: N[CH]OB(OCC(O)C1CCCOCC1)c1cnno1 + hydrogen atom, [H]; 4.212
C-H: NCOB(OCC(O)C1C[CH]COCC1)c1cnno1 + hydrogen atom, [H]; 4.185
C-O: NCOB(OC[CH]C1CCCOCC1)c1cnno1 + hydroxyl radical, [OH]; 4.161
C-H: NCOB(OCC(O)[C]1CCCOCC1)c1cnno1 + hydrogen atom, [H]; 4.149
C-O: [CH2]N + [O]B(OCC(O)C1CCCOCC1)c1cnno1; 4.104
C-O: NCOB([O])c1cnno1 + [CH2]C(O)C1CCCOCC1; 4.061
C-H: NCOB(OCC(O)C1CC[CH]OCC1)c1cnno1 + hydrogen atom, [H]; 4.038
C-H: NCOB(OCC(O)C1C[CH]OCCC1)c1cnno1 + hydrogen atom, [H]; 4.035
C-H: NCOB(OC[C](O)C1CCCOCC1)c1cnno1 + hydrogen atom, [H]; 4.014
C-N: amino radical, [NH2] + [CH2]OB(OCC(O)C1CCCOCC1)c1cnno1; 3.993
C-C: [CH2]OB(OCN)c1cnno1 + O[CH]C1CCCOCC1; 3.700
C-C: NCOB(OC[CH]O)c1cnno1 + [CH]1CCCOCC1; 3.502

NCOC(NN)(C(=O)NC1CCCO1)c1ccccc1

C-H: NCOC(NN)(C(=O)NC1CCCO1)c1cc[c]cc1 + hydrogen atom, [H]; 4.897
C-H: NCOC(NN)(C(=O)NC1CCCO1)c1c[c]ccc1 + hydrogen atom, [H]; 4.887
C-H: NCOC(NN)(C(=O)NC1CCCO1)c1[c]cccc1 + hydrogen atom, [H]; 4.852
N-H: NCOC(NN)(C(=O)[N]C1CCCO1)c1ccccc1 + hydrogen atom, [H]; 4.810
N-H: [NH]COC(NN)(C(=O)NC1CCCO1)c1ccccc1 + hydrogen atom, [H]; 4.465
C-N: NCOC([C]=O)(NN)c1ccccc1 + [NH]C1CCCO1; 4.325
C-H: NCOC(NN)(C(=O)NC1[CH]CCO1)c1ccccc1 + hydrogen atom, [H]; 4.308
C-H: NCOC(NN)(C(=O)NC1C[CH]CO1)c1ccccc1 + hydrogen atom, [H]; 4.267
C-N: [NH]C(=O)C(NN)(OCN)c1ccccc1 + [CH]1CCCO1; 4.249
C-H: N[CH]OC(NN)(C(=O)NC1CCCO1)c1ccccc1 + hydrogen atom, [H]; 4.165
C-H: NCOC(NN)(C(=O)NC1CC[CH]O1)c1ccccc1 + hydrogen atom, [H]; 4.112
C-H: NCOC(NN)(C(=O)N[C]1CCCO1)c1ccccc1 + hydrogen atom, [H]; 4.013
C-C: NCO[C](NN)C(=O)NC1CCCO1 + phenyl radical, [c]1ccccc1; 3.891
C-N: amino radical, [NH2] + [CH2]OC(NN)(C(=O)NC1CCCO1)c1ccccc1; 3.828
C-O: [CH2]N + NNC([O])(C(=O)NC1CCCO1)c1ccccc1; 3.654
N-H: [NH]NC(OCN)(C(=O)NC1CCCO1)c1ccccc1 + hydrogen atom, [H]; 3.645
N-H: NCOC([N]N)(C(=O)NC1CCCO1)c1ccccc1 + hydrogen atom, [H]; 3.439
C-C: NCO[C](NN)c1ccccc1 + O=[C]NC1CCCO1; 3.176
C-O: NC[O] + NN[C](C(=O)NC1CCCO1)c1ccccc1; 3.030
N-N: [NH]C(OCN)(C(=O)NC1CCCO1)c1ccccc1 + amino radical, [NH2]; 2.886
C-N: NCO[C](C(=O)NC1CCCO1)c1ccccc1 + [NH]N; 2.384

NCOC1(F)CCCCN(C=O)C1C(N)=O

C-F: NCO[C]1CCCCN(C=O)C1C(N)=O + fluorine atom, [F]; 5.070
N-H: [NH]C(=O)C1N(C=O)CCCCC1(F)OCN + hydrogen atom, [H]; 4.941
N-H: [NH]COC1(F)CCCCN(C=O)C1C(N)=O + hydrogen atom, [H]; 4.483
C-N: NCOC1(F)CCCCN(C=O)C1[C]=O + amino radical, [NH2]; 4.348
C-H: NCOC1(F)CC[CH]CN(C=O)C1C(N)=O + hydrogen atom, [H]; 4.319
C-H: NCOC1(F)[CH]CCCN(C=O)C1C(N)=O + hydrogen atom, [H]; 4.276
C-H: NCOC1(F)C[CH]CCN(C=O)C1C(N)=O + hydrogen atom, [H]; 4.251
C-H: NCOC1(F)CCCCN([C]=O)C1C(N)=O + hydrogen atom, [H]; 4.124
C-N: NCOC1(F)CCCC[N]C1C(N)=O + formyl radical, [CH]=O; 4.113
C-H: N[CH]OC1(F)CCCCN(C=O)C1C(N)=O + hydrogen atom, [H]; 4.104
C-H: NCOC1(F)CCCCN(C=O)[C]1C(N)=O + hydrogen atom, [H]; 4.030
C-H: NCOC1(F)CCC[CH]N(C=O)C1C(N)=O + hydrogen atom, [H]; 4.002
C-O: NC[O] + NC(=O)C1[C](F)CCCCN1C=O; 3.994
C-N: amino radical, [NH2] + [CH2]OC1(F)CCCCN(C=O)C1C(N)=O; 3.876
C-O: [CH2]N + NC(=O)C1N(C=O)CCCCC1([O])F; 3.607
C-C: NCOC1(F)[CH]N(C=O)CCCC1 + N[C]=O; 3.400